Reaction enthalpies from bond strengths (calculated, gas phase, 298.15 K, bond dissociation enthalpies in kcal/mol, from a machine-learned potential, ±0.5 kcal/mol)

O=[N+]([O-])CC=CCCO + hydrogen chloride (Cl) → O=[N+]([O-])CC=C(Cl)CCO + hydrogen ([H][H])
Broken: C-H in O=[N+]([O-])CC=CCCO 107.6, Cl-H in hydrogen chloride (Cl) 103.0
Formed: C-Cl in O=[N+]([O-])CC=C(Cl)CCO 93.8, H-H in hydrogen ([H][H]) 104.1
ΔH = 210.6 - 197.9 = 12.7 kcal/mol

O=[N+]([O-])CC=CCCl + hydrogen sulfide (S) → O=[N+]([O-])CC=CC(S)Cl + hydrogen ([H][H])
Broken: C-H in O=[N+]([O-])CC=CCCl 84.0, S-H in hydrogen sulfide (S) 90.9
Formed: C-S in O=[N+]([O-])CC=CC(S)Cl 56.3, H-H in hydrogen ([H][H]) 104.1
ΔH = 174.9 - 160.4 = 14.5 kcal/mol